Geometry and vibrations, computed (gas phase, Å, at the energy minimum):

O=S(=O)(N[C@@H]1CC[C@@H](Cl)c2ccncc21)c1ccc2[nH]ccc2c1, C17H16ClN3O2S:

40
O=S(=O)(N[C@@H]1CC[C@@H](Cl)c2ccncc21)c1ccc2[nH]ccc2c1 C17H16ClN3O2S
H -0.04 2.23 4.49
C -1.31 1.22 2.93
H -3.65 -1.18 2.11
H -1.18 0.43 6.13
Cl 4.36 -0.66 -2.65
C 2.04 0.65 -3.28
C -1.12 1.80 1.66
C -2.95 -0.36 1.99
C -1.33 0.57 5.08
C 1.83 1.33 -1.94
H 2.59 -1.30 -4.03
H 2.70 -3.43 -2.62
O -0.78 3.09 -0.90
H 0.78 0.95 -0.10
H -2.74 -0.98 4.77
C 1.07 -0.90 -1.09
S -1.54 1.89 -1.02
C -2.75 0.22 0.75
C 0.79 0.58 -1.13
H 2.77 1.35 -1.37
H 2.71 1.23 -3.92
C 2.06 -2.91 -1.93
N -2.21 -0.23 4.38
H 1.08 0.57 -3.79
C 1.40 -3.60 -0.92
C -1.84 1.29 0.60
N -0.56 0.78 -1.72
C 1.89 -1.53 -2.02
C -2.21 0.15 3.06
H -0.45 2.63 1.51
O -2.76 1.84 -1.76
H -3.31 -0.12 -0.11
C -0.76 1.48 4.23
C 2.60 -0.75 -3.09
H -1.07 -0.07 -1.92
H 1.51 -4.67 -0.83
N 0.61 -3.02 -0.01
C 0.46 -1.70 -0.11
H -0.18 -1.23 0.63
H 1.50 2.36 -2.06

Frequencies (harmonic, cm-1): 11, 24, 37, 58, 72, 92, 116, 130, 154, 178, 210, 225, 235, 273, 291, 317, 343, 354, 364, 392, 413, 421, 436, 462, 485, 504, 530, 541, 548, 572, 598, 609, 625, 636, 654, 671, 719, 724, 737, 772, 778, 787, 800, 818, 837, 852, 878, 893, 909, 923, 927, 941, 952, 961, 962, 996, 1001, 1030, 1074, 1087, 1090, 1097, 1112, 1116, 1157, 1178, 1179, 1193, 1214, 1232, 1233, 1240, 1266, 1268, 1276, 1289, 1294, 1335, 1355, 1365, 1374, 1378, 1380, 1399, 1407, 1436, 1454, 1458, 1485, 1486, 1493, 1508, 1527, 1554, 1617, 1621, 1641, 1659, 3038, 3041, 3058, 3106, 3114, 3123, 3140, 3177, 3192, 3195, 3204, 3206, 3257, 3275, 3560, 3689
Zero-point energy: 8.473 eV
Entropy at 298.15 K (vibrations below 60 cm^-1 counted as 60): 603.9 J/(mol K)
Rotational constants (GHz): 0.329, 0.138, 0.118

NS(=O)(=O)[C@@H]1CCS[C@H](C[C@@H](O)[N+](=O)[O-])CC1, C8H16N2O5S2:

33
NS(=O)(=O)[C@@H]1CCS[C@H](C[C@@H](O)[N+](=O)[O-])CC1 C8H16N2O5S2
C 0.26 2.39 1.03
O -1.27 -2.36 -3.31
H 2.00 -2.13 3.55
C 1.09 1.39 1.82
O 2.83 -2.07 1.21
H -0.26 -0.70 -4.01
S 2.67 -0.82 1.89
O 3.76 0.09 2.04
H -2.53 0.16 -3.84
H 2.65 -0.69 4.11
C -0.96 0.68 -0.76
O -0.50 0.08 -3.49
O -3.11 -1.87 -2.27
C 0.07 -0.84 1.06
H -0.57 -0.57 1.90
H 0.11 3.29 1.62
C 1.32 0.06 1.12
H 1.73 0.22 0.11
S -1.40 1.86 0.55
H -3.02 0.44 -1.40
H -2.17 1.78 -2.15
N 2.08 -1.14 3.40
H 0.36 -1.88 1.19
N -2.08 -1.57 -2.84
H 0.60 1.19 2.78
H 0.78 2.69 0.12
C -2.07 0.75 -1.82
H -0.18 -1.29 -1.02
H -1.67 -1.24 -0.10
C -0.72 -0.74 -0.25
C -1.80 -0.08 -3.06
H -0.05 1.07 -1.21
H 2.05 1.86 2.03

Frequencies (harmonic, cm-1): 34, 41, 54, 74, 81, 103, 129, 148, 193, 194, 204, 232, 258, 275, 296, 298, 328, 374, 402, 408, 413, 440, 446, 498, 511, 516, 554, 576, 609, 648, 686, 698, 761, 801, 832, 847, 867, 876, 916, 944, 952, 982, 1016, 1058, 1070, 1084, 1088, 1113, 1138, 1167, 1170, 1184, 1213, 1232, 1255, 1274, 1284, 1299, 1313, 1321, 1341, 1362, 1369, 1385, 1387, 1401, 1403, 1406, 1416, 1438, 1465, 1479, 1485, 1497, 1504, 1594, 1622, 3029, 3033, 3038, 3042, 3045, 3061, 3064, 3070, 3084, 3097, 3107, 3113, 3120, 3538, 3650, 3764
Zero-point energy: 7.203 eV
Entropy at 298.15 K (vibrations below 60 cm^-1 counted as 60): 566.3 J/(mol K)
Rotational constants (GHz): 0.612, 0.218, 0.184